## Bond dissociation enthalpy by substituent, calculated (isolated molecules, 298.15 K, ±2 kJ/mol)

substituent      molecule                          product                                    bond dissociation enthalpy (kJ/mol)
vinyl            C=CCC(=N)OCCF                     C=CCC(=N)O[CH]CF + [H]                     407.2
4-methylphenyl   Cc1ccc(CC(=N)OCCF)cc1             Cc1ccc(CC(=N)O[CH]CF)cc1 + [H]             407.1
H                CC(=N)OCCF                        CC(=N)O[CH]CF + [H]                        406.9
trifluoromethyl  N=C(CC(F)(F)F)OCCF                N=C(CC(F)(F)F)O[CH]CF + [H]                409.9
phenoxy          N=C(COc1ccccc1)OCCF               N=C(COc1ccccc1)O[CH]CF + [H]               409.4
4-nitrophenyl    N=C(Cc1ccc([N+](=O)[O-])cc1)OCCF  N=C(Cc1ccc([N+](=O)[O-])cc1)O[CH]CF + [H]  408.5
nitro            N=C(C[N+](=O)[O-])OCCF            N=C(C[N+](=O)[O-])O[CH]CF + [H]            410.9
tert-butyl       CC(C)(C)CC(=N)OCCF                CC(C)(C)CC(=N)O[CH]CF + [H]                407.0
4-cyanophenyl    N#Cc1ccc(CC(=N)OCCF)cc1           N#Cc1ccc(CC(=N)O[CH]CF)cc1 + [H]           408.5